## Proton affinities of C#Cc1cc(N(C)C)[nH]n1 (computed, isolated molecules, 298.15 K, ±2 kJ/mol)

ion formed	atom	proton affinity (kJ/mol)
C#Cc1cc(N(C)C)[nH][nH+]1	N	951
C#Cc1cc([NH+](C)C)[nH]n1	N	878